**Reaction enthalpies from bond strengths (computed, gas phase, 298.15 K, bond dissociation enthalpies in kJ/mol, ±2 kJ/mol)**

FC(F)(F)c1cnccc1Cl + hydrogen, [H][H] → 3-trifluoromethylpyridine, FC(F)(F)c1cccnc1 + hydrogen chloride, Cl
Broken: C-Cl in FC(F)(F)c1cnccc1Cl 395.6, H-H in hydrogen, [H][H] 435.4
Formed: C-H in 3-trifluoromethylpyridine, FC(F)(F)c1cccnc1 474.7, Cl-H in hydrogen chloride, Cl 431.1
ΔH = 831.0 - 905.8 = -74.8 kJ/mol

C=CCC(C)CC1CC1 + hydrogen, [H][H] → CCCC1CC1 + propene, C=CC
Broken: C-C in C=CCC(C)CC1CC1 307.3, H-H in hydrogen, [H][H] 435.4
Formed: C-H in CCCC1CC1 413.2, C-H in propene, C=CC 365.6
ΔH = 742.7 - 778.8 = -36.1 kJ/mol

NC(=O)c1ccc(C(N)=O)cc1 + hydrogen, [H][H] → formamide, NC=O + carbamoylbenzene, NC(=O)c1ccccc1
Broken: C-C in NC(=O)c1ccc(C(N)=O)cc1 420.5, H-H in hydrogen, [H][H] 435.4
Formed: C-H in formamide, NC=O 392.6, C-H in carbamoylbenzene, NC(=O)c1ccccc1 472.3
ΔH = 855.9 - 864.9 = -9.0 kJ/mol